Calculated reaction thermochemistry (isolated molecules, 298.15 K, ±0.8 kcal/mol):

reaction,ΔH (kcal/mol),ΔG (kcal/mol)
NCc1nc(O)c[nH]1 + C (methane) → CN (methylamine) + Cc1nc(O)c[nH]1,5.8,3.1
O=[N+]([O-])c1cnccc1Cc1ccccc1 + O[N+](=O)[O-] (nitric acid) → O=[N+]([O-])c1ccccc1Cc1ccncc1[N+](=O)[O-] + O (water),-28.5,-26.3